Isomers, computed (isolated molecules, 298.15 K)

C5H12BF3Si (±0.5 kcal/mol)

isomer	enthalpy above the lowest of these (kcal/mol)
C[Si](C)(C)CBC(F)(F)F	0.0
C[Si](C)(C)BCC(F)(F)F	14.9

C6H5BrO2 (±0.19 kcal/mol)

isomer	enthalpy above the lowest of these (kcal/mol)
C#C[C@@H]1C[C@@H](Br)OC1=O	0.0
C#C[C@@H]1C[C@H](Br)OC1=O	1.8

C10H11ClS (±0.5 kcal/mol)

isomer	enthalpy above the lowest of these (kcal/mol)
CCCC(=S)c1ccc(Cl)cc1	0.0
S=C(CCCl)Cc1ccccc1	2.2
CS/C(C)=C\c1ccc(Cl)cc1	2.9